Tautomers, computed (isolated molecules, 298.15 K, ±1.6 kJ/mol):

tautomer A	tautomer B	ΔH (A to B) (kJ/mol)	ΔG (A to B) (kJ/mol)	B at equilibrium (%)
CC(=O)OCC(N)O	C=C(O)OCC(N)O	111.1	112.2	<1
CC(=O)OCC(O)C#N	C=C(O)OCC(O)C#N	117.3	117.0	<1
CC(=O)OCC(O)O	C=C(O)OCC(O)O	114.3	114.7	<1
CC(=O)OCC(O)c1ccc(Cl)cc1	C=C(O)OCC(O)c1ccc(Cl)cc1	113.9	113.9	<1